Calculated deprotonation enthalpies (gas phase, 298.15 K, ±0.5 kcal/mol)

CSCCCCN:

ion formed: atom, deprotonation enthalpy (kcal/mol)
CSCCCC[NH-]: N, 392.7

CSC(O)CC(F)(F)F:

CSC([O-])CC(F)(F)F: O, 347.9

C=CCNC(=O)NCC1CC1:

C=CCNC(=O)[N-]CC1CC1: N, 357.2
C=CC[N-]C(=O)NCC1CC1: N, 358.4

CC(=O)CC=NCC1CC1:

CC(=O)[CH-]C=NCC1CC1: C, 345.4
[CH2-]C(=O)CC=NCC1CC1: C, 362.0